Arch cut from magnesium oxide, Mg13O13, calculated

Root-mean-square spreads of the atoms along three axes (Å): as cut 5.2 × 2.4 × 1.0, relaxed 6.9 × 1.0 × 0.1

Energy released: 11.2 eV, ±2%

As cut (Å):
Mg -6.22 -2.06 0.02
O -6.30 -2.07 2.08
Mg -6.20 -2.06 4.18
O -6.23 -2.06 6.24
O -6.24 0.02 -0.02
Mg -6.27 -0.01 2.11
O -6.22 0.02 4.15
Mg -6.23 -0.02 6.23
Mg -4.15 -2.06 6.20
O -4.16 0.00 6.21
O -2.10 -2.12 6.23
Mg -2.08 0.01 6.28
Mg 0.03 -2.10 6.23
O -0.01 -0.03 6.26
O 2.09 -2.06 6.24
Mg 2.13 -0.00 6.23
Mg 4.13 -2.08 6.21
O 4.17 0.01 6.27
Mg 6.23 -2.08 -0.03
O 6.29 -2.11 2.08
Mg 6.24 -2.08 4.15
O 6.25 -2.05 6.23
O 6.22 0.04 0.00
Mg 6.24 -0.03 2.07
O 6.27 0.03 4.16
Mg 6.19 0.02 6.23

Relaxed (Å):
Mg (-11.06, -1.83, 4.03); O (-9.27, -2.19, 4.16); Mg (-7.43, -2.00, 4.28); O (-5.57, -2.13, 4.36); O (-11.15, -0.02, 4.05); Mg (-9.29, -0.04, 4.20); O (-7.43, -0.01, 4.32); Mg (-5.57, -0.12, 4.39); Mg (-3.71, -2.01, 4.39); O (-3.71, 0.00, 4.42); O (-1.85, -2.13, 4.38); Mg (-1.86, -0.12, 4.41); Mg (0.00, -2.00, 4.39); O (0.00, 0.01, 4.41); O (1.86, -2.12, 4.38); Mg (1.86, -0.12, 4.41); Mg (3.72, -2.00, 4.40); O (3.71, 0.01, 4.43); Mg (11.07, -1.79, 4.17); O (9.28, -2.16, 4.26); Mg (7.44, -1.98, 4.34); O (5.58, -2.11, 4.39); O (11.16, 0.01, 4.19); Mg (9.29, -0.01, 4.30); O (7.43, 0.02, 4.38); Mg (5.57, -0.10, 4.42)

---

Tree cut from silicon, H36Si22, heated, 1.5 ps at each temperature

| temperature (K) | bonds left from before heating | pieces | outcome |
| --- | --- | --- | --- |
| 300 | 100% | 1 | holds its shape |
| 700 | 100% | 1 | holds its shape |
| 1100 | 100% | 1 | holds its shape |
| 1600 | 100% | 1 | holds its shape |
| 2200 | 100% | 1 | holds its shape |